Molecules relaxed and distorted: calculated positions (Å); atoms in the order of the SMILES, hydrogens last

C=C[C@H](O/C=C/C(=O)OC)C1CC1:

8.271 eV higher:
{"atoms": ["C", "C", "C", "O", "C", "C", "C", "O", "O", "C", "C", "C", "C", "H", "H", "H", "H", "H", "H", "H", "H", "H", "H", "H", "H", "H", "H"],
 "positions": [[1.518, 0.156, 2.248], [1.095, -1.052, 1.692], [-0.24, -0.907, 0.967], [-0.815, 0.289, 0.607], [-0.407, 1.046, -0.057], [0.757, 0.797, -0.963], [1.252, 1.694, -1.905], [2.081, 1.57, -2.716], [0.356, 2.93, -1.902], [0.717, 3.721, -3.047], [-1.289, -1.849, 1.591], [-1.206, -3.436, 1.309], [-2.276, -2.431, 0.758], [2.592, -0.023, 2.724], [1.001, 0.985, 2.206], [1.575, -1.944, 1.869], [-0.027, -1.425, -0.094], [-0.946, 2.032, -0.303], [1.36, 0.062, -0.994], [0.113, 4.576, -3.093], [0.777, 3.458, -4.14], [1.783, 4.133, -2.958], [-1.677, -1.477, 2.597], [-0.619, -3.697, 0.723], [-1.495, -4.124, 2.239], [-2.386, -2.187, -0.148], [-3.434, -2.636, 1.089]]}

Relaxed:
{"atoms": ["C", "C", "C", "O", "C", "C", "C", "O", "O", "C", "C", "C", "C", "H", "H", "H", "H", "H", "H", "H", "H", "H", "H", "H", "H", "H", "H"],
 "positions": [[1.531, 0.088, 2.302], [1.018, -0.991, 1.716], [-0.258, -1.024, 0.924], [-0.823, 0.28, 0.751], [-0.323, 1.062, -0.215], [0.725, 0.813, -1.015], [1.139, 1.751, -2.059], [2.063, 1.552, -2.813], [0.39, 2.872, -2.106], [0.781, 3.795, -3.124], [-1.296, -1.865, 1.606], [-1.273, -3.347, 1.364], [-2.37, -2.501, 0.779], [2.44, 0.023, 2.88], [1.057, 1.054, 2.215], [1.508, -1.952, 1.815], [-0.066, -1.45, -0.067], [-0.886, 1.979, -0.304], [1.336, -0.071, -0.933], [0.103, 4.636, -3.032], [0.691, 3.337, -4.106], [1.81, 4.112, -2.975], [-1.56, -1.529, 2.599], [-0.523, -3.732, 0.687], [-1.513, -3.996, 2.191], [-2.346, -2.316, -0.285], [-3.357, -2.581, 1.206]]}

CC(=O)O[C@H](CO)S(C)(=O)=O:

9.090 eV higher:
{"atoms": ["C", "C", "O", "O", "C", "C", "O", "S", "C", "O", "O", "H", "H", "H", "H", "H", "H", "H", "H", "H", "H"],
 "positions": [[1.353, -1.775, 2.329], [0.467, -1.318, 1.053], [-0.61, -2.003, 0.869], [1.023, -0.421, 0.535], [0.372, 0.249, -0.743], [1.247, 0.871, -1.471], [0.804, 1.346, -2.538], [-0.671, 1.168, -0.045], [-2.482, 0.47, -0.356], [-0.944, 2.327, -0.733], [-0.845, 1.312, 1.401], [1.071, -1.008, 2.985], [0.702, -2.663, 2.598], [2.276, -1.915, 1.976], [-0.215, -0.671, -1.462], [1.829, 1.775, -0.964], [1.991, 0.308, -1.876], [0.098, 2.328, -2.493], [-3.368, 1.156, 0.005], [-2.612, 0.346, -1.375], [-2.577, -0.496, 0.229]]}

Relaxed:
{"atoms": ["C", "C", "O", "O", "C", "C", "O", "S", "C", "O", "O", "H", "H", "H", "H", "H", "H", "H", "H", "H", "H"],
 "positions": [[1.231, -1.923, 2.279], [0.439, -1.48, 1.094], [-0.641, -1.889, 0.76], [1.096, -0.509, 0.41], [0.384, 0.081, -0.655], [1.386, 0.853, -1.503], [0.8, 1.311, -2.693], [-0.891, 1.217, 0.027], [-2.429, 0.468, -0.391], [-0.792, 2.45, -0.714], [-0.749, 1.235, 1.452], [1.18, -1.137, 3.029], [0.809, -2.839, 2.675], [2.274, -2.062, 2.008], [-0.139, -0.666, -1.251], [1.819, 1.664, -0.914], [2.18, 0.159, -1.77], [0.217, 2.037, -2.447], [-3.192, 1.132, 0.009], [-2.507, 0.411, -1.474], [-2.472, -0.513, 0.071]]}